**Reaction enthalpies from bond strengths (computed, isolated molecules, 298.15 K, bond dissociation enthalpies in kcal/mol, ±0.4 kcal/mol)**

C#CCCCBr + hydrogen ([H][H]) -> CCCBr + acetylene (C#C): ΔH -5.1 kcal/mol
  broken: C-C in C#CCCCBr 125.8, H-H in hydrogen ([H][H]) 104.1
  formed: C-H in CCCBr 101.8, C-H in acetylene (C#C) 133.2